# Electron affinities of radicals, computed (isolated molecules, 298.15 K, machine-learned potential, ±0.02 eV)

radical,anion,electron affinity (eV)
[O]c1c[nH]c(-c2ccccc2)n1,[O-]c1c[nH]c(-c2ccccc2)n1,1.835
[CH2]C(=O)Nc1cscc1C#N,[CH2-]C(=O)Nc1cscc1C#N,2.173
C#Cc1ccc(O[O])cc1,C#Cc1ccc(O[O-])cc1,2.250
OC1=C[N]C(c2ccccc2)=N1,Oc1c[n-]c(-c2ccccc2)n1,2.359
C#CCNC(=O)[N]CCC,C#CCNC(=O)[N-]CCC,2.587
C#CC[N]C(=O)NCCC,C#CC[N-]C(=O)NCCC,2.632
COC(=S)[CH]S(C)=O,COC(=S)[CH-]S(C)=O,2.807
CC(C)(C)C[N]C(=O)c1cccc(C(C)(C)C)c1,CC(C)(C)C[N-]C(=O)c1cccc(C(C)(C)C)c1,2.933
[S]c1ccncc1OCc1snc2c1CCC2,[S-]c1ccncc1OCc1snc2c1CCC2,2.979
CP(C)c1cc(SC(Cl)CC[O])cc(C(F)F)c1,CP(C)c1cc(SC(Cl)CC[O-])cc(C(F)F)c1,2.995
CC(=O)[N]c1cscc1C#N,CC(=O)[N-]c1cscc1C#N,3.197
[C]#Cc1ccc(OO)cc1,[C-]#Cc1ccc(OO)cc1,3.220
O=C(O)[CH]C(=O)C=CC1CO1,O=C(O)[CH-]C(=O)C=CC1CO1,3.458
[NH]C(=O)c1cc(F)n[nH]1,[NH-]C(=O)c1cc(F)n[nH]1,3.597
[C]#CCNC(=O)NCCC,[C-]#CCNC(=O)NCCC,3.597
NC(=O)C1=CC(F)=N[N]1,NC(=O)c1cc(F)n[n-]1,3.637
[O]C(=O)CC(=O)C=CC1CO1,O=C([O-])CC(=O)C=CC1CO1,3.919